**Tautomers (computed, gas phase, 298.15 K, from a machine-learned potential, ±0.03 eV)**

| tautomer A | tautomer B | ΔH (A to B) (eV) | ΔG (A to B) (eV) | B at equilibrium (%) |
| --- | --- | --- | --- | --- |
| CS(=O)(=O)c1cccc(NC(=O)CBr)c1 | CS(=O)(=O)c1cccc(NC(O)=CBr)c1 | 0.993 | 1.000 | <1 |
| CS(=O)(=O)c1cccc(NC(=O)CBr)c1 | CS(=O)(=O)c1cccc(N=C(O)CBr)c1 | 0.517 | 0.546 | <1 |